# Bond strengths, calculated (isolated molecules, 298.15 K, ±0.5 kcal/mol)

## CC(C)c1c[nH]c(CO)n1

bond	radicals formed	bond dissociation enthalpy (kcal/mol)
C-C	[CH3] + C[CH]c1c[nH]c(CO)n1	77.9
C-O	[CH2]c1nc(C(C)C)c[nH]1 + [OH]	81.6
C-H	CC(C)c1c[nH]c([CH]O)n1 + [H]	82.0
C-H	C[C](C)c1c[nH]c(CO)n1 + [H]	86.7
N-H	CC(C)C1=C[N]C(CO)=N1 + [H]	91.3
C-H	[CH2]C(C)c1c[nH]c(CO)n1 + [H]	101.9
O-H	CC(C)c1c[nH]c(C[O])n1 + [H]	104.7
C-C	CC(C)c1c[nH][c]n1 + [CH2]O	105.7
C-C	C[CH]C + OCc1n[c]c[nH]1	107.6
C-H	CC(C)c1[c][nH]c(CO)n1 + [H]	120.0

## CC(C)c1c[nH]c(Cl)n1

bond	radicals formed	bond dissociation enthalpy (kcal/mol)
C-C	[CH3] + C[CH]c1c[nH]c(Cl)n1	77.9
C-H	C[C](C)c1c[nH]c(Cl)n1 + [H]	86.5
N-H	CC(C)C1=C[N]C(Cl)=N1 + [H]	90.2
C-Cl	CC(C)c1c[nH][c]n1 + [Cl]	98.8
C-H	[CH2]C(C)c1c[nH]c(Cl)n1 + [H]	101.9
C-C	C[CH]C + Clc1n[c]c[nH]1	108.4
C-H	CC(C)c1[c][nH]c(Cl)n1 + [H]	120.5

## CC(C)c1c[nH]c(F)n1

bond	radicals formed	bond dissociation enthalpy (kcal/mol)
C-C	[CH3] + C[CH]c1c[nH]c(F)n1	77.4
C-H	C[C](C)c1c[nH]c(F)n1 + [H]	86.0
N-H	CC(C)C1=C[N]C(F)=N1 + [H]	87.8
C-H	[CH2]C(C)c1c[nH]c(F)n1 + [H]	102.7
C-C	C[CH]C + Fc1n[c]c[nH]1	108.7
C-H	CC(C)c1[c][nH]c(F)n1 + [H]	120.8
C-F	CC(C)c1c[nH][c]n1 + [F]	129.2

## CC(C)c1c[nH]c(N)n1

bond	radicals formed	bond dissociation enthalpy (kcal/mol)
C-C	[CH3] + C[CH]c1c[nH]c(N)n1	77.1
N-H	CC(C)C1=C[N]C(N)=N1 + [H]	79.1
N-H	CC(C)c1c[nH]c([NH])n1 + [H]	83.1
C-H	C[C](C)c1c[nH]c(N)n1 + [H]	85.8
C-H	[CH2]C(C)c1c[nH]c(N)n1 + [H]	101.9
C-C	C[CH]C + Nc1n[c]c[nH]1	107.9
C-N	CC(C)c1c[nH][c]n1 + [NH2]	109.6
C-H	CC(C)c1[c][nH]c(N)n1 + [H]	119.9

## CC(C)c1c[nH]c(S(C)(=O)=O)n1

bond	radicals formed	bond dissociation enthalpy (kcal/mol)
C-S	CC(C)c1c[nH]c([S](=O)=O)n1 + [CH3]	74.0
C-C	[CH3] + C[CH]c1c[nH]c(S(C)(=O)=O)n1	78.8
C-S	CC(C)c1c[nH][c]n1 + C[S](=O)=O	85.3
C-H	C[C](C)c1c[nH]c(S(C)(=O)=O)n1 + [H]	87.3
N-H	CC(C)C1=C[N]C(S(C)(=O)=O)=N1 + [H]	98.4
C-H	[CH2]C(C)c1c[nH]c(S(C)(=O)=O)n1 + [H]	102.1
C-H	[CH2]S(=O)(=O)c1nc(C(C)C)c[nH]1 + [H]	104.6
C-C	C[CH]C + CS(=O)(=O)c1n[c]c[nH]1	108.6
C-H	CC(C)c1[c][nH]c(S(C)(=O)=O)n1 + [H]	120.5

## CC(C)c1c[nH]c(S)n1

bond	radicals formed	bond dissociation enthalpy (kcal/mol)
S-H	CC(C)c1c[nH]c([S])n1 + [H]	74.9
C-C	[CH3] + C[CH]c1c[nH]c(S)n1	77.7
N-H	CC(C)C1=C[N]C(S)=N1 + [H]	85.5
C-H	C[C](C)c1c[nH]c(S)n1 + [H]	86.3
C-S	CC(C)c1c[nH][c]n1 + [SH]	91.3
C-H	[CH2]C(C)c1c[nH]c(S)n1 + [H]	102.5
C-C	C[CH]C + Sc1n[c]c[nH]1	108.0
C-H	CC(C)c1[c][nH]c(S)n1 + [H]	119.6

## CC(C)c1nc(Br)c[nH]1

bond	radicals formed	bond dissociation enthalpy (kcal/mol)
C-C	[CH3] + C[CH]c1nc(Br)c[nH]1	76.1
C-H	C[C](C)c1nc(Br)c[nH]1 + [H]	84.9
C-Br	CC(C)c1n[c]c[nH]1 + [Br]	85.3
N-H	CC(C)C1=NC(Br)=C[N]1 + [H]	90.6
C-H	[CH2]C(C)c1nc(Br)c[nH]1 + [H]	101.6
C-C	C[CH]C + Brc1c[nH][c]n1	108.8
C-H	CC(C)c1nc(Br)[c][nH]1 + [H]	121.9

## CC(C)c1nc(C#N)c[nH]1

bond	radicals formed	bond dissociation enthalpy (kcal/mol)
C-C	[CH3] + C[CH]c1nc(C#N)c[nH]1	77.1
C-H	C[C](C)c1nc(C#N)c[nH]1 + [H]	85.8
N-H	CC(C)C1=NC(C#N)=C[N]1 + [H]	95.7
C-H	[CH2]C(C)c1nc(C#N)c[nH]1 + [H]	101.6
C-C	C[CH]C + N#Cc1c[nH][c]n1	109.4
C-H	CC(C)c1nc(C#N)[c][nH]1 + [H]	121.6
C-C	CC(C)c1n[c]c[nH]1 + [C]#N	138.7